**Bond lengths and angles of COCN[C@@H](CC#N)C(=O)O (computed, isolated molecules, atoms numbered as in the SMILES, hydrogens last)**

| bond | length (Å) |
| --- | --- |
| C1-O2 | 1.417 |
| O2-C3 | 1.412 |
| C3-N4 | 1.440 |
| N4-C5 | 1.441 |
| C5-C6 | 1.539 |
| C6-C7 | 1.463 |
| C7#N8 | 1.156 |
| C5-C9 | 1.521 |
| C9=O10 | 1.200 |
| C9-O11 | 1.346 |
| C1-H12 | 1.093 |
| C1-H13 | 1.091 |
| C1-H14 | 1.086 |
| C3-H15 | 1.089 |
| C3-H16 | 1.092 |
| N4-H17 | 1.013 |
| C5-H18 | 1.090 |
| C6-H19 | 1.089 |
| C6-H20 | 1.088 |
| O11-H21 | 0.966 |

| angle | value (degrees) |
| --- | --- |
| C1-O2-C3 | 112.9 |
| O2-C3-N4 | 115.9 |
| C3-N4-C5 | 113.9 |
| N4-C5-C6 | 110.7 |
| N4-C5-C9 | 113.3 |
| C6-C5-C9 | 109.0 |
| C5-C6-C7 | 111.7 |
| C6-C7-N8 | 178.8 |
| C5-C9-O10 | 125.0 |
| C5-C9-O11 | 111.4 |
| O10-C9-O11 | 123.5 |